Effects of one substituent, calculated (isolated molecules, 298.15 K, ±2 kJ/mol)

Bond dissociation enthalpy

substituent	molecule	product	bond dissociation enthalpy (kJ/mol)
isopropyl	CC(C)C(N)NC(=O)c1ccccc1	CC(C)C(N)NC(=O)c1[c]cccc1 + [H]	463
hydroxymethyl	NC(CO)NC(=O)c1ccccc1	NC(CO)NC(=O)c1[c]cccc1 + [H]	463
dimethylamino	CN(C)C(N)NC(=O)c1ccccc1	CN(C)C(N)NC(=O)c1[c]cccc1 + [H]	463
ethynyl	C#CC(N)NC(=O)c1ccccc1	C#CC(N)NC(=O)c1[c]cccc1 + [H]	464
methylthio	CSC(N)NC(=O)c1ccccc1	CSC(N)NC(=O)c1[c]cccc1 + [H]	464
hydroxy	NC(O)NC(=O)c1ccccc1	NC(O)NC(=O)c1[c]cccc1 + [H]	465
methylsulfonyl	CS(=O)(=O)C(N)NC(=O)c1ccccc1	CS(=O)(=O)C(N)NC(=O)c1[c]cccc1 + [H]	465
cyclopropyl	NC(NC(=O)c1ccccc1)C1CC1	NC(NC(=O)c1[c]cccc1)C1CC1 + [H]	465
acetamido	CC(=O)NC(N)NC(=O)c1ccccc1	CC(=O)NC(N)NC(=O)c1[c]cccc1 + [H]	466
carboxy	NC(NC(=O)c1ccccc1)C(=O)O	NC(NC(=O)c1[c]cccc1)C(=O)O + [H]	466
carbamoyl	NC(=O)C(N)NC(=O)c1ccccc1	NC(=O)C(N)NC(=O)c1[c]cccc1 + [H]	467
phenyl	NC(NC(=O)c1ccccc1)c1ccccc1	NC(NC(=O)c1[c]cccc1)c1ccccc1 + [H]	469

substituent	molecule	product	bond dissociation enthalpy (kJ/mol)
isopropyl	CC(C)c1ccc2ccc(N)cc2n1	CC(C)c1ccc2c[c]c(N)cc2n1 + [H]	474
phenyl	Nc1ccc2ccc(-c3ccccc3)nc2c1	Nc1[c]cc2ccc(-c3ccccc3)nc2c1 + [H]	474
benzyl	Nc1ccc2ccc(Cc3ccccc3)nc2c1	Nc1[c]cc2ccc(Cc3ccccc3)nc2c1 + [H]	474
ethynyl	C#Cc1ccc2ccc(N)cc2n1	C#Cc1ccc2c[c]c(N)cc2n1 + [H]	474
methyl	Cc1ccc2ccc(N)cc2n1	Cc1ccc2c[c]c(N)cc2n1 + [H]	474
acetamido	CC(=O)Nc1ccc2ccc(N)cc2n1	CC(=O)Nc1ccc2c[c]c(N)cc2n1 + [H]	475
chloro	Nc1ccc2ccc(Cl)nc2c1	Nc1[c]cc2ccc(Cl)nc2c1 + [H]	475
nitro	Nc1ccc2ccc([N+](=O)[O-])nc2c1	Nc1[c]cc2ccc([N+](=O)[O-])nc2c1 + [H]	475
carboxy	Nc1ccc2ccc(C(=O)O)nc2c1	Nc1[c]cc2ccc(C(=O)O)nc2c1 + [H]	475
fluoro	Nc1ccc2ccc(F)nc2c1	Nc1[c]cc2ccc(F)nc2c1 + [H]	475
methoxy	COc1ccc2ccc(N)cc2n1	COc1ccc2c[c]c(N)cc2n1 + [H]	475
hydroxy	Nc1ccc2ccc(O)nc2c1	Nc1[c]cc2ccc(O)nc2c1 + [H]	476

Deprotonation enthalpy

substituent	molecule	product	deprotonation enthalpy (kJ/mol)
carboxy	CSCNC(=O)CC(=O)O	CSCNC(=O)[CH-]C(=O)O	1402
acetyl	CSCNC(=O)CC(C)=O	CSCNC(=O)[CH-]C(C)=O	1404
methoxycarbonyl	COC(=O)CC(=O)NCSC	COC(=O)[CH-]C(=O)NCSC	1422
carbamoyl	CSCNC(=O)CC(N)=O	CSCNC(=O)[CH-]C(N)=O	1439
trifluoromethyl	CSCNC(=O)CC(F)(F)F	CSCNC(=O)[CH-]C(F)(F)F	1466
vinyl	C=CCC(=O)NCSC	C=C[CH-]C(=O)NCSC	1496
isopropenyl	C=C(C)CC(=O)NCSC	C=C(C)[CH-]C(=O)NCSC	1504
acetamido	CSCNC(=O)CNC(C)=O	CSCNC(=O)[CH-]NC(C)=O	1509
hydroxy	CSCNC(=O)CO	CSCNC(=O)[CH-]O	1539
isopropyl	CSCNC(=O)CC(C)C	CSCNC(=O)[CH-]C(C)C	1540
methyl	CCC(=O)NCSC	C[CH-]C(=O)NCSC	1548
H	CSCNC(C)=O	[CH2-]C(=O)NCSC	1556